Calculated bond lengths and angles (isolated molecules, atoms numbered as in the SMILES, hydrogens last):

NC(=O)c1cnc(NS(=O)(=O)C2CCCCC2)c(O)c1O

| bond | length (Å) |
| --- | --- |
| N1-C2 | 1.349 |
| C2=O3 | 1.235 |
| C2-C4 | 1.475 |
| C4:C5 | 1.393 |
| C5:N6 | 1.328 |
| N6:C7 | 1.333 |
| C7-N8 | 1.389 |
| N8-S9 | 1.666 |
| S9=O10 | 1.426 |
| S9=O11 | 1.430 |
| S9-C12 | 1.775 |
| C12-C13 | 1.529 |
| C13-C14 | 1.526 |
| C14-C15 | 1.524 |
| C15-C16 | 1.524 |
| C16-C17 | 1.527 |
| C7:C18 | 1.391 |
| C18-O19 | 1.358 |
| C18:C20 | 1.387 |
| C20-O21 | 1.337 |
| C20:C4 | 1.406 |
| C17-C12 | 1.524 |

| angle | value (degrees) |
| --- | --- |
| N1-C2-O3 | 120.5 |
| N1-C2-C4 | 118.7 |
| O3-C2-C4 | 120.8 |
| C2-C4-C5 | 124.7 |
| C2-C4-C20 | 118.2 |
| C5-C4-C20 | 117.1 |
| C4-C5-N6 | 124.6 |
| C5-N6-C7 | 117.5 |
| N6-C7-N8 | 118.4 |
| N6-C7-C18 | 123.3 |
| N8-C7-C18 | 118.3 |
| C7-N8-S9 | 123.6 |
| N8-S9-O10 | 109.9 |
| N8-S9-O11 | 103.2 |

NC(=O)c1cnc(O)nn1

| bond | length (Å) |
| --- | --- |
| N1-C2 | 1.347 |
| C2=O3 | 1.217 |
| C2-C4 | 1.498 |
| C4:C5 | 1.400 |
| C5:N6 | 1.319 |
| N6:C7 | 1.336 |
| C7-O8 | 1.329 |
| C7:N9 | 1.332 |
| N9:N10 | 1.326 |
| N10:C4 | 1.324 |

| angle | value (degrees) |
| --- | --- |
| N1-C2-O3 | 125.0 |
| N1-C2-C4 | 114.6 |
| O3-C2-C4 | 120.5 |
| C2-C4-C5 | 120.4 |
| C2-C4-N10 | 118.5 |
| C5-C4-N10 | 121.1 |
| C4-C5-N6 | 120.9 |
| C5-N6-C7 | 114.0 |
| N6-C7-O8 | 115.8 |
| N6-C7-N9 | 127.6 |
| O8-C7-N9 | 116.6 |
| C7-N9-N10 | 117.4 |
| N9-N10-C4 | 118.9 |

NC(=O)c1cnc(S(=O)(=O)[C@H]2C[C@H]3CCC[C@H]32)nc1

| bond | length (Å) |
| --- | --- |
| N1-C2 | 1.360 |
| C2=O3 | 1.215 |
| C2-C4 | 1.495 |
| C4:C5 | 1.390 |
| C5:N6 | 1.334 |
| N6:C7 | 1.328 |
| C7-S8 | 1.804 |
| S8=O9 | 1.433 |
| S8=O10 | 1.433 |
| S8-C11 | 1.765 |
| C11-C12 | 1.538 |
| C12-C13 | 1.550 |
| C13-C14 | 1.523 |
| C14-C15 | 1.532 |
| C15-C16 | 1.532 |
| C16-C17 | 1.535 |
| C7:N18 | 1.326 |
| N18:C19 | 1.332 |
| C19:C4 | 1.391 |
| C17-C11 | 1.555 |
| C17-C13 | 1.565 |

| angle | value (degrees) |
| --- | --- |
| N1-C2-O3 | 123.0 |
| N1-C2-C4 | 116.0 |
| O3-C2-C4 | 120.9 |
| C2-C4-C5 | 118.6 |
| C2-C4-C19 | 124.8 |
| C5-C4-C19 | 116.6 |
| C4-C5-N6 | 122.1 |
| C5-N6-C7 | 115.2 |
| N6-C7-S8 | 117.8 |
| N6-C7-N18 | 128.5 |
| S8-C7-N18 | 113.7 |
| C7-S8-O9 | 107.1 |
| C7-S8-O10 | 106.2 |
| C7-S8-C11 | 103.5 |

NC(=O)c1cnc(S(=O)(=O)[C@H]2C[C@@H]3CCC[C@H]32)nc1

| bond | length (Å) |
| --- | --- |
| N1-C2 | 1.360 |
| C2=O3 | 1.215 |
| C2-C4 | 1.495 |
| C4:C5 | 1.391 |
| C5:N6 | 1.334 |
| N6:C7 | 1.328 |
| C7-S8 | 1.803 |
| S8=O9 | 1.432 |
| S8=O10 | 1.432 |
| S8-C11 | 1.765 |
| C11-C12 | 1.573 |
| C12-C13 | 1.551 |
| C13-C14 | 1.514 |
| C14-C15 | 1.576 |
| C15-C16 | 1.577 |
| C16-C17 | 1.513 |
| C7:N18 | 1.325 |
| N18:C19 | 1.332 |
| C19:C4 | 1.391 |
| C17-C11 | 1.552 |
| C17-C13 | 1.509 |

| angle | value (degrees) |
| --- | --- |
| N1-C2-O3 | 123.0 |
| N1-C2-C4 | 116.0 |
| O3-C2-C4 | 120.9 |
| C2-C4-C5 | 118.6 |
| C2-C4-C19 | 124.8 |
| C5-C4-C19 | 116.6 |
| C4-C5-N6 | 122.1 |
| C5-N6-C7 | 115.2 |
| N6-C7-S8 | 117.7 |
| N6-C7-N18 | 128.5 |
| S8-C7-N18 | 113.7 |
| C7-S8-O9 | 106.9 |
| C7-S8-O10 | 106.6 |
| C7-S8-C11 | 102.7 |